Conformers (calculated, isolated molecules, atoms numbered as in the SMILES, hydrogens last, ±0.4 kJ/mol)

Cc1cc(C(F)(F)F)cc2c1CNCC2:

conformer	shape	relative energy (kJ/mol)
1	C3-C4-C5-F6 -154°	0.00
2	C3-C4-C5-F6 -85°	0.82

Cc1cc(C(F)F)c(O[C@H](CO)c2nccnn2)nc1S(C)(=O)=O:

conformer	shape	relative energy (kJ/mol)
1	C3-C4-C5-F6 111°; C4-C8-O9-C10 -172°; C8-O9-C10-C11 178°; O9-C10-C11-O12 63°; C10-C11-O12-H33 -61°	0.00
2	C3-C4-C5-F6 -14°; C4-C8-O9-C10 -173°; C8-O9-C10-C11 -173°; O9-C10-C11-O12 165°; C10-C11-O12-H33 45°; hydrogen bond O12-H···N18 2.12 Å	4.43
3	C3-C4-C5-F6 14°; C4-C8-O9-C10 174°; C8-O9-C10-C11 -81°; O9-C10-C11-O12 -55°; C10-C11-O12-H33 -65°; hydrogen bond O12-H···N18 2.11 Å	11.29
4	C3-C4-C5-F6 17°; C4-C8-O9-C10 -177°; C8-O9-C10-C11 -170°; O9-C10-C11-O12 -179°; C10-C11-O12-H33 175°	13.50

Cc1cc(C(N)=O)c2c(F)c(CO)nnc2c1:

conformer	shape	relative energy (kJ/mol)
1	C3-C4-C5-N6 -61°; C4-C5-N6-H22 -176°; C9-C11-C12-O13 -179°; C11-C12-O13-H26 -2°; hydrogen bond O13-H···N14 2.00 Å	0.00
2	C3-C4-C5-N6 98°; C4-C5-N6-H22 173°; C9-C11-C12-O13 173°; C11-C12-O13-H26 10°; hydrogen bond O13-H···N14 2.01 Å	1.61
3	C3-C4-C5-N6 -112°; C4-C5-N6-H22 -173°; C9-C11-C12-O13 -164°; C11-C12-O13-H26 -21°; hydrogen bond O13-H···N14 2.05 Å	1.62
4	C3-C4-C5-N6 -61°; C4-C5-N6-H22 -177°; C9-C11-C12-O13 -63°; C11-C12-O13-H26 72°	8.16
5	C3-C4-C5-N6 -119°; C4-C5-N6-H22 -172°; C9-C11-C12-O13 -69°; C11-C12-O13-H26 177°	11.49

Cc1cc(C(N)=O)ccc1Br:

conformer	shape	relative energy (kJ/mol)
1	C3-C4-C5-N6 161°; C4-C5-N6-H16 -22°	0.00
2	C3-C4-C5-N6 -21°; C4-C5-N6-H16 -172°	0.64

Cc1cc(C(N)=O)ccc1C(=O)C[C@H]1CNC[C@H]([C@H](N)F)[C@@H]1N:

conformer	shape	relative energy (kJ/mol)
1	C3-C4-C5-N6 -22°; C4-C5-N6-H28 -172°; C9-C10-C11-O12 138°; C10-C11-C13-C14 -97°; C11-C13-C14-C15 -66°; C13 on C14 equatorial; C19 on C18 axial; N23 on C22 equatorial; hydrogen bond N23-H···N20 2.24 Å	0.00
2	C3-C4-C5-N6 -20°; C4-C5-N6-H28 -172°; C9-C10-C11-O12 151°; C10-C11-C13-C14 -59°; C11-C13-C14-C15 161°; C13 on C14 equatorial; C19 on C18 axial; N23 on C22 equatorial	4.26
3	C3-C4-C5-N6 -162°; C4-C5-N6-H28 21°; C9-C10-C11-O12 -37°; C10-C11-C13-C14 -141°; C11-C13-C14-C15 66°; C13 on C14 equatorial; C19 on C18 axial; N23 on C22 equatorial; hydrogen bond N23-H···N20 2.25 Å	4.72
4	C3-C4-C5-N6 -20°; C4-C5-N6-H28 -172°; C9-C10-C11-O12 175°; C10-C11-C13-C14 -176°; C11-C13-C14-C15 65°; hydrogen bond N20-H···N23 2.15 Å	9.16
5	C3-C4-C5-N6 -160°; C4-C5-N6-H28 172°; C9-C10-C11-O12 157°; C10-C11-C13-C14 -166°; C11-C13-C14-C15 74°	20.95

Cc1cc(C(N)=O)ccc1C(=O)C[C@H]1CNC[C@H]([C@@H](N)F)[C@@H]1N:

conformer	shape	relative energy (kJ/mol)
1	C3-C4-C5-N6 -20°; C4-C5-N6-H28 -21°; C9-C10-C11-O12 157°; C10-C11-C13-C14 -161°; C11-C13-C14-C15 71°; C13 on C14 axial; C19 on C18 equatorial; N23 on C22 axial	0.00
2	C3-C4-C5-N6 -160°; C4-C5-N6-H28 22°; C9-C10-C11-O12 -138°; C10-C11-C13-C14 -168°; C11-C13-C14-C15 73°; C13 on C14 equatorial; C19 on C18 axial; N23 on C22 equatorial	4.05
3	C3-C4-C5-N6 -20°; C4-C5-N6-H28 -172°; C9-C10-C11-O12 140°; C10-C11-C13-C14 -94°; C11-C13-C14-C15 -68°; C13 on C14 equatorial; C19 on C18 axial; N23 on C22 equatorial; hydrogen bond N20-H···N23 2.25 Å	5.11
4	C3-C4-C5-N6 -23°; C4-C5-N6-H28 -23°; C9-C10-C11-O12 -43°; C10-C11-C13-C14 -135°; C11-C13-C14-C15 66°; C13 on C14 axial; C19 on C18 equatorial; N23 on C22 axial	8.90
5	C3-C4-C5-N6 -22°; C4-C5-N6-H28 -172°; C9-C10-C11-O12 -158°; C10-C11-C13-C14 64°; C11-C13-C14-C15 67°; C13 on C14 equatorial; C19 on C18 axial; N23 on C22 equatorial	10.89